Proton affinities (computed, isolated molecules, 298.15 K, machine-learned potential, ±0.5 kcal/mol)

**COC(=O)c1cccc(N)c1**

| ion formed | atom | proton affinity (kcal/mol) |
| --- | --- | --- |
| COC(=O)c1cccc([NH3+])c1 | N | 208.8 |
| COC(=[OH+])c1cccc(N)c1 | O | 206.2 |

**COC(=O)c1cccc(NC(C)=O)c1**

| ion formed | atom | proton affinity (kcal/mol) |
| --- | --- | --- |
| COC(=O)c1cccc(NC(C)=[OH+])c1 | O | 213.4 |
| COC(=[OH+])c1cccc(NC(C)=O)c1 | O | 207.6 |
| C[OH+]C(=O)c1cccc(NC(C)=O)c1 | O | 185.8 |

**COCc1cccc(C=O)c1**

| ion formed | atom | proton affinity (kcal/mol) |
| --- | --- | --- |
| COCc1cccc(C=[OH+])c1 | O | 203.7 |
| C[OH+]Cc1cccc(C=O)c1 | O | 194.4 |

**COCc1cccc(OC(F)(F)F)c1**

| ion formed | atom | proton affinity (kcal/mol) |
| --- | --- | --- |
| C[OH+]Cc1cccc(OC(F)(F)F)c1 | O | 194.0 |
| COCc1cccc([OH+]C(F)(F)F)c1 | O | 169.8 |

**COc1cccc(C(C)=O)c1**

| ion formed | atom | proton affinity (kcal/mol) |
| --- | --- | --- |
| COc1cccc(C(C)=[OH+])c1 | O | 206.6 |
| C[OH+]c1cccc(C(C)=O)c1 | O | 185.5 |

**COc1cccc(C(F)(F)F)c1**

| ion formed | atom | proton affinity (kcal/mol) |
| --- | --- | --- |
| C[OH+]c1cccc(C(F)(F)F)c1 | O | 180.2 |

**COc1cccc(C2CC2)c1**

| ion formed | atom | proton affinity (kcal/mol) |
| --- | --- | --- |
| C[OH+]c1cccc(C2CC2)c1 | O | 190.3 |

**COc1cccc(CF)c1**

| ion formed | atom | proton affinity (kcal/mol) |
| --- | --- | --- |
| C[OH+]c1cccc(CF)c1 | O | 187.5 |